## Computed electron affinities of radicals (gas phase, 298.15 K, machine-learned potential, ±0.4 kcal/mol)

radical	anion	electron affinity (kcal/mol)
[CH2]S(=O)(=O)C#CC	[CH2-]S(=O)(=O)C#CC	56.5